**Computed vibrations (gas phase, harmonic)**

CC(=O)N[C@]1(C(F)(F)F)CN[C@]2(C(=O)O)[C@H](C[C@@H]2NO)C1, C11H16F3N3O4:

Vibrational wavenumbers, cm⁻¹: 52, 61, 66, 71, 74, 78, 90, 98, 115, 138, 168, 201, 232, 238, 276, 286, 305, 318, 324, 340, 366, 372, 403, 418, 436, 482, 487, 504, 531, 540, 575, 579, 594, 620, 631, 659, 694, 726, 747, 790, 818, 837, 875, 880, 905, 929, 948, 968, 983, 1006, 1026, 1052, 1057, 1072, 1085, 1090, 1121, 1154, 1162, 1181, 1185, 1198, 1215, 1224, 1227, 1247, 1268, 1276, 1290, 1315, 1339, 1345, 1353, 1366, 1378, 1389, 1402, 1404, 1436, 1471, 1478, 1487, 1494, 1497, 1499, 1509, 1556, 1765, 1795, 3048, 3050, 3067, 3075, 3089, 3096, 3121, 3126, 3162, 3165, 3177, 3485, 3553, 3629, 3771, 3834
Zero-point energy: 764 kJ/mol
Entropy at 298.15 K (vibrations below 60 cm^-1 counted as 60): 611.9 J/(mol K)
Rotational constants (GHz): 0.482, 0.254, 0.207

CC(=O)N[C@]1(C(F)(F)F)CN[C@]2(C(=O)O)[C@@H](C[C@H]2NO)C1, C11H16F3N3O4:

Vibrational wavenumbers, cm⁻¹: 37, 59, 66, 69, 77, 88, 95, 111, 124, 151, 159, 214, 226, 230, 249, 274, 296, 309, 314, 327, 349, 372, 402, 442, 445, 464, 494, 497, 518, 544, 558, 578, 586, 612, 621, 664, 698, 719, 729, 765, 780, 826, 856, 908, 927, 954, 964, 993, 1001, 1023, 1037, 1050, 1055, 1058, 1067, 1095, 1109, 1135, 1157, 1183, 1196, 1207, 1220, 1236, 1256, 1264, 1268, 1281, 1294, 1298, 1314, 1323, 1352, 1359, 1371, 1381, 1394, 1402, 1411, 1477, 1480, 1488, 1496, 1496, 1509, 1516, 1560, 1770, 1794, 3016, 3051, 3077, 3078, 3094, 3100, 3118, 3125, 3141, 3153, 3167, 3482, 3533, 3620, 3764, 3838
Zero-point energy: 763 kJ/mol
Entropy at 298.15 K (vibrations below 60 cm^-1 counted as 60): 610.7 J/(mol K)
Rotational constants (GHz): 0.537, 0.242, 0.216

CCN[N+](=O)[O-], C2H6N2O2:

Vibrational wavenumbers, cm⁻¹: 97, 125, 218, 323, 432, 582, 586, 727, 790, 819, 924, 987, 1108, 1130, 1196, 1331, 1364, 1396, 1421, 1447, 1493, 1504, 1514, 1660, 3046, 3086, 3121, 3135, 3152, 3581
Zero-point energy: 253 kJ/mol
Entropy at 298.15 K (vibrations below 60 cm^-1 counted as 60): 329.1 J/(mol K)
Rotational constants (GHz): 7.234, 2.550, 2.332

C=COB(O)N1CC1, C4H8BNO2:

Vibrational wavenumbers, cm⁻¹: 55, 96, 127, 160, 170, 222, 393, 421, 537, 573, 677, 679, 727, 824, 871, 904, 944, 985, 1003, 1054, 1068, 1133, 1146, 1174, 1178, 1207, 1268, 1341, 1392, 1435, 1500, 1508, 1543, 1700, 3114, 3123, 3172, 3190, 3202, 3217, 3276, 3877
Zero-point energy: 336 kJ/mol
Entropy at 298.15 K (vibrations below 60 cm^-1 counted as 60): 383.7 J/(mol K)
Rotational constants (GHz): 3.326, 1.485, 1.068